Isomers, calculated (isolated molecules, 298.15 K)

C5H10N2O2 (±0.008 eV):

isomer: enthalpy above the lowest of these (eV)
NCC/N=C/CC(=O)O: 0.000
NCC/N=C\CC(=O)O: 0.115

C4H8O4S (±0.018 eV):

C[S@@](=O)[C@H](O)[C@H](O)C=O: 1.025
O=S(=O)(O)OCC1CC1: 0.808
C[S@@](=O)COCC(=O)O: 0.682
CC(=O)COS(C)(=O)=O: 0.198
C[C@@H](C=O)OS(C)(=O)=O: 0.386
C[S@@](=O)C[C@H](O)C(=O)O: 0.000
CS(=O)(=O)[C@@H](C=O)CO: 0.668
CO[C@@H]1O[C@H]1S(C)(=O)=O: 1.938